## Bond strengths (calculated, gas phase, 298.15 K, some bonds left out, from a machine-learned potential, ±0.5 kcal/mol)

### CCc1cc(C(C)=O)no1

bond: radicals formed | bond dissociation enthalpy (kcal/mol)
C-C: methyl radical, [CH3] + [CH2]c1cc(C(C)=O)no1 | 78.1
C-H: C[CH]c1cc(C(C)=O)no1 + hydrogen atom, [H] | 87.1
C-C: CCc1cc([C]=O)no1 + methyl radical, [CH3] | 88.6
C-H: [CH2]C(=O)c1cc(CC)on1 + hydrogen atom, [H] | 95.8
C-C: CCc1c[c]no1 + acetyl radical, C[C]=O | 101.6
C-H: [CH2]Cc1cc(C(C)=O)no1 + hydrogen atom, [H] | 102.4
C-C: ethyl radical, [CH2]C + CC(=O)c1c[c]on1 | 112.3
C-H: CCc1[c]c(C(C)=O)no1 + hydrogen atom, [H] | 122.7

### C=C(C)C(C=O)C=CP(C)C

C-C: C=C(C)[CH]C=CP(C)C + formyl radical, [CH]=O | 60.1
C-P: C=C(C)C(C=O)C=C[P]C + methyl radical, [CH3] | 70.0
C-H: C=C(C)[C](C=O)C=CP(C)C + hydrogen atom, [H] | 74.5
C-C: C=[C]C + CP(C)C=C[CH]C=O | 75.7
C-C: C=C(C)[CH]C=O + [CH]=CP(C)C | 80.2
C-P: [CH]=CC(C=O)C(=C)C + C[P]C | 85.1
C-H: [CH2]C(=C)C(C=O)C=CP(C)C + hydrogen atom, [H] | 88.7
C-H: C=C(C)C([C]=O)C=CP(C)C + hydrogen atom, [H] | 89.8
C-H: [CH2]P(C)C=CC(C=O)C(=C)C + hydrogen atom, [H] | 97.8
C-C: C=[C]C(C=O)C=CP(C)C + methyl radical, [CH3] | 100.7
C-H: C=C(C)C(C=O)C=[C]P(C)C + hydrogen atom, [H] | 101.3
C-H: C=C(C)C([C]=CP(C)C)C=O + hydrogen atom, [H] | 107.2
C-H: [CH]=C(C)C(C=O)C=CP(C)C + hydrogen atom, [H] | 111.9

### CC(O)C(O)Cl

C-Cl: CC(O)[CH]O + chlorine atom, [Cl] | 86.4
C-C: methyl radical, [CH3] + O[CH]C(O)Cl | 87.4
C-C: C[CH]O + O[CH]Cl | 87.5
C-H: C[C](O)C(O)Cl + hydrogen atom, [H] | 92.7
C-O: C[CH]C(O)Cl + hydroxyl radical, [OH] | 97.0
C-H: CC(O)[C](O)Cl + hydrogen atom, [H] | 98.0
C-O: CC(O)[CH]Cl + hydroxyl radical, [OH] | 99.1
C-H: [CH2]C(O)C(O)Cl + hydrogen atom, [H] | 103.1
O-H: CC(O)C([O])Cl + hydrogen atom, [H] | 106.3
O-H: CC([O])C(O)Cl + hydrogen atom, [H] | 108.5

### CCc1ccc(C(N)=O)s1

C-C: methyl radical, [CH3] + [CH2]c1ccc(C(N)=O)s1 | 74.1
C-H: C[CH]c1ccc(C(N)=O)s1 + hydrogen atom, [H] | 83.0
C-N: CCc1ccc([C]=O)s1 + amino radical, [NH2] | 96.5
C-H: [CH2]Cc1ccc(C(N)=O)s1 + hydrogen atom, [H] | 101.7
C-C: CCc1cc[c]s1 + N[C]=O | 105.8
C-C: ethyl radical, [CH2]C + NC(=O)c1cc[c]s1 | 107.4
N-H: CCc1ccc(C([NH])=O)s1 + hydrogen atom, [H] | 110.1
C-H: CCc1c[c]c(C(N)=O)s1 + hydrogen atom, [H] | 114.2
C-H: CCc1[c]cc(C(N)=O)s1 + hydrogen atom, [H] | 115.3

### CC(C)CNS(=O)(=O)CN(C)C

C-S: CC(C)CN[S](=O)=O + [CH2]N(C)C | 65.1
N-S: CC(C)C[NH] + CN(C)C[S](=O)=O | 66.1
C-N: C[N]CS(=O)(=O)NCC(C)C + methyl radical, [CH3] | 78.8
C-N: [CH2]S(=O)(=O)NCC(C)C + C[N]C | 81.2
C-C: isopropyl radical, C[CH]C + [CH2]NS(=O)(=O)CN(C)C | 83.6
C-C: methyl radical, [CH3] + C[CH]CNS(=O)(=O)CN(C)C | 89.0
C-N: [CH2]C(C)C + CN(C)CS([NH])(=O)=O | 90.3
C-H: CC(C)CNS(=O)(=O)[CH]N(C)C + hydrogen atom, [H] | 90.7
C-H: [CH2]N(C)CS(=O)(=O)NCC(C)C + hydrogen atom, [H] | 93.6
C-H: CC(C)[CH]NS(=O)(=O)CN(C)C + hydrogen atom, [H] | 96.4
C-H: C[C](C)CNS(=O)(=O)CN(C)C + hydrogen atom, [H] | 97.0
N-H: CC(C)C[N]S(=O)(=O)CN(C)C + hydrogen atom, [H] | 99.9
C-H: [CH2]C(C)CNS(=O)(=O)CN(C)C + hydrogen atom, [H] | 101.8

### CSC1(NB(O)O)OC(C)CCC1NC(=O)Nc1cnccn1

C-S: C[S] + CC1CCC(NC(=O)Nc2cnccn2)[C](NB(O)O)O1 | 71.2
C-S: methyl radical, [CH3] + CC1CCC(NC(=O)Nc2cnccn2)C([S])(NB(O)O)O1 | 78.9
C-C: CSC1(NB(O)O)O[CH]CCC1NC(=O)Nc1cnccn1 + methyl radical, [CH3] | 92.4
C-N: CSC1(NB(O)O)OC(C)CCC1N[C]=O + [NH]c1cnccn1 | 93.4
C-N: CSC1(NB(O)O)[CH]CCC(C)O1 + [NH]C(=O)Nc1cnccn1 | 97.0
C-H: CSC1(NB(O)O)O[C](C)CCC1NC(=O)Nc1cnccn1 + hydrogen atom, [H] | 98.3
C-N: CS[C]1OC(C)CCC1NC(=O)Nc1cnccn1 + [NH]B(O)O | 98.5
C-H: CSC1(NB(O)O)OC(C)CC[C]1NC(=O)Nc1cnccn1 + hydrogen atom, [H] | 100.7
C-H: [CH2]SC1(NB(O)O)OC(C)CCC1NC(=O)Nc1cnccn1 + hydrogen atom, [H] | 102.5
C-H: CSC1(NB(O)O)OC(C)C[CH]C1NC(=O)Nc1cnccn1 + hydrogen atom, [H] | 103.8
C-N: CSC1(NB(O)O)OC(C)CCC1[NH] + O=[C]Nc1cnccn1 | 105.4
N-H: CSC1(NB(O)O)OC(C)CCC1NC(=O)[N]c1cnccn1 + hydrogen atom, [H] | 107.1
C-H: [CH2]C1CCC(NC(=O)Nc2cnccn2)C(NB(O)O)(SC)O1 + hydrogen atom, [H] | 108.9
N-H: CSC1([N]B(O)O)OC(C)CCC1NC(=O)Nc1cnccn1 + hydrogen atom, [H] | 110.4
N-H: CSC1(NB(O)O)OC(C)CCC1[N]C(=O)Nc1cnccn1 + hydrogen atom, [H] | 111.3
C-H: CSC1(NB(O)O)OC(C)CCC1NC(=O)Nc1[c]nccn1 + hydrogen atom, [H] | 112.2
C-H: CSC1(NB(O)O)OC(C)CCC1NC(=O)Nc1cnc[c]n1 + hydrogen atom, [H] | 115.0
C-N: CSC1(NB(O)O)OC(C)CCC1NC([NH])=O + [c]1cnccn1 | 115.3
C-H: CSC1(NB(O)O)OC(C)CCC1NC(=O)Nc1cn[c]cn1 + hydrogen atom, [H] | 116.0
O-H: CSC1(NB([O])O)OC(C)CCC1NC(=O)Nc1cnccn1 + hydrogen atom, [H] | 122.7
B-N: CSC1([NH])OC(C)CCC1NC(=O)Nc1cnccn1 + O[B]O | 126.9
B-O: CSC1(N[B]O)OC(C)CCC1NC(=O)Nc1cnccn1 + hydroxyl radical, [OH] | 150.9

### CSC1CNCN1

C-S: C[S] + [CH]1CNCN1 | 67.9
C-S: methyl radical, [CH3] + [S]C1CNCN1 | 74.0
C-H: CS[C]1CNCN1 + hydrogen atom, [H] | 90.4
C-H: CSC1CN[CH]N1 + hydrogen atom, [H] | 91.0
C-H: CSC1[CH]NCN1 + hydrogen atom, [H] | 91.1
N-H: CSC1C[N]CN1 + hydrogen atom, [H] | 92.2
N-H: CSC1CNC[N]1 + hydrogen atom, [H] | 93.0
C-H: [CH2]SC1CNCN1 + hydrogen atom, [H] | 94.2

### O=C(O)c1cccc(C(=O)OC[N+](=O)[O-])c1

C-N: [CH2]OC(=O)c1cccc(C(=O)O)c1 + O=[N+][O-] | 58.2
C-O: [O]C(=O)c1cccc(C(=O)O)c1 + [CH2][N+](=O)[O-] | 87.6
C-O: O=[C]c1cccc(C(=O)O)c1 + [O]C[N+](=O)[O-] | 99.3
C-H: O=C(O)c1cccc(C(=O)O[CH][N+](=O)[O-])c1 + hydrogen atom, [H] | 100.0
C-C: O=[C]O + O=C(OC[N+](=O)[O-])c1c[c]ccc1 | 106.6
C-O: O=[C]c1cccc(C(=O)OC[N+](=O)[O-])c1 + hydroxyl radical, [OH] | 110.1
O-H: [O]C(=O)c1cccc(C(=O)OC[N+](=O)[O-])c1 + hydrogen atom, [H] | 110.2
C-C: O=C(O)c1c[c]ccc1 + O=[C]OC[N+](=O)[O-] | 110.8
C-H: O=C(O)c1c[c]cc(C(=O)OC[N+](=O)[O-])c1 + hydrogen atom, [H] | 113.7
C-H: O=C(O)c1[c]ccc(C(=O)OC[N+](=O)[O-])c1 + hydrogen atom, [H] | 114.2
C-H: O=C(O)c1[c]c(C(=O)OC[N+](=O)[O-])ccc1 + hydrogen atom, [H] | 115.0
C-H: O=C(OC[N+](=O)[O-])c1[c]ccc(C(=O)O)c1 + hydrogen atom, [H] | 115.2